# Bond lengths and angles (calculated, isolated molecules, atoms numbered as in the SMILES, hydrogens last)

## CCc1cccnc1CN

{"bond": "C1-C2", "length_angstrom": 1.529}
{"bond": "C2-C3", "length_angstrom": 1.505}
{"bond": "C3:C4", "length_angstrom": 1.388}
{"bond": "C4:C5", "length_angstrom": 1.390}
{"bond": "C5:C6", "length_angstrom": 1.384}
{"bond": "C6:N7", "length_angstrom": 1.337}
{"bond": "N7:C8", "length_angstrom": 1.333}
{"bond": "C8-C9", "length_angstrom": 1.521}
{"bond": "C9-N10", "length_angstrom": 1.450}
{"bond": "C8:C3", "length_angstrom": 1.406}
{"bond": "C1-H11", "length_angstrom": 1.089}
{"bond": "C1-H12", "length_angstrom": 1.089}
{"bond": "C1-H13", "length_angstrom": 1.089}
{"bond": "C2-H14", "length_angstrom": 1.090}
{"bond": "C2-H15", "length_angstrom": 1.091}
{"bond": "C4-H16", "length_angstrom": 1.083}
{"bond": "C5-H17", "length_angstrom": 1.080}
{"bond": "C6-H18", "length_angstrom": 1.082}
{"bond": "C9-H19", "length_angstrom": 1.091}
{"bond": "C9-H20", "length_angstrom": 1.093}
{"bond": "N10-H21", "length_angstrom": 1.012}
{"bond": "N10-H22", "length_angstrom": 1.012}

{"angle": "C1-C2-C3", "value_degrees": 111.9}
{"angle": "C2-C3-C4", "value_degrees": 120.3}
{"angle": "C2-C3-C8", "value_degrees": 122.1}
{"angle": "C4-C3-C8", "value_degrees": 117.5}
{"angle": "C3-C4-C5", "value_degrees": 119.9}
{"angle": "C4-C5-C6", "value_degrees": 118.0}
{"angle": "C5-C6-N7", "value_degrees": 123.3}
{"angle": "C6-N7-C8", "value_degrees": 118.5}
{"angle": "N7-C8-C9", "value_degrees": 116.5}
{"angle": "N7-C8-C3", "value_degrees": 122.8}
{"angle": "C9-C8-C3", "value_degrees": 120.6}
{"angle": "C8-C9-N10", "value_degrees": 116.4}

## CCc1cccnc1N

{"bond": "C1-C2", "length_angstrom": 1.520}
{"bond": "C2-C3", "length_angstrom": 1.505}
{"bond": "C3:C4", "length_angstrom": 1.383}
{"bond": "C4:C5", "length_angstrom": 1.395}
{"bond": "C5:C6", "length_angstrom": 1.381}
{"bond": "C6:N7", "length_angstrom": 1.338}
{"bond": "N7:C8", "length_angstrom": 1.330}
{"bond": "C8-N9", "length_angstrom": 1.384}
{"bond": "C8:C3", "length_angstrom": 1.412}
{"bond": "C1-H10", "length_angstrom": 1.089}
{"bond": "C1-H11", "length_angstrom": 1.088}
{"bond": "C1-H12", "length_angstrom": 1.089}
{"bond": "C2-H13", "length_angstrom": 1.096}
{"bond": "C2-H14", "length_angstrom": 1.094}
{"bond": "C4-H15", "length_angstrom": 1.081}
{"bond": "C5-H16", "length_angstrom": 1.080}
{"bond": "C6-H17", "length_angstrom": 1.082}
{"bond": "N9-H18", "length_angstrom": 1.005}
{"bond": "N9-H19", "length_angstrom": 1.006}

{"angle": "C1-C2-C3", "value_degrees": 115.1}
{"angle": "C2-C3-C4", "value_degrees": 123.9}
{"angle": "C2-C3-C8", "value_degrees": 119.5}
{"angle": "C4-C3-C8", "value_degrees": 116.6}
{"angle": "C3-C4-C5", "value_degrees": 120.3}
{"angle": "C4-C5-C6", "value_degrees": 118.0}
{"angle": "C5-C6-N7", "value_degrees": 123.5}
{"angle": "C6-N7-C8", "value_degrees": 117.7}
{"angle": "N7-C8-N9", "value_degrees": 115.9}
{"angle": "N7-C8-C3", "value_degrees": 123.9}
{"angle": "N9-C8-C3", "value_degrees": 120.2}

## CCc1cccnc1[N+](=O)[O-]

{"bond": "C1-C2", "length_angstrom": 1.528}
{"bond": "C2-C3", "length_angstrom": 1.503}
{"bond": "C3:C4", "length_angstrom": 1.395}
{"bond": "C4:C5", "length_angstrom": 1.386}
{"bond": "C5:C6", "length_angstrom": 1.389}
{"bond": "C6:N7", "length_angstrom": 1.333}
{"bond": "N7:C8", "length_angstrom": 1.317}
{"bond": "C8-N9", "length_angstrom": 1.479}
{"bond": "N9=O10", "length_angstrom": 1.216}
{"bond": "N9-O11", "length_angstrom": 1.225}
{"bond": "C8:C3", "length_angstrom": 1.392}
{"bond": "C1-H12", "length_angstrom": 1.087}
{"bond": "C1-H13", "length_angstrom": 1.088}
{"bond": "C1-H14", "length_angstrom": 1.090}
{"bond": "C2-H15", "length_angstrom": 1.091}
{"bond": "C2-H16", "length_angstrom": 1.088}
{"bond": "C4-H17", "length_angstrom": 1.082}
{"bond": "C5-H18", "length_angstrom": 1.080}
{"bond": "C6-H19", "length_angstrom": 1.081}

{"angle": "C1-C2-C3", "value_degrees": 112.0}
{"angle": "C2-C3-C4", "value_degrees": 120.8}
{"angle": "C2-C3-C8", "value_degrees": 124.9}
{"angle": "C4-C3-C8", "value_degrees": 114.3}
{"angle": "C3-C4-C5", "value_degrees": 120.5}
{"angle": "C4-C5-C6", "value_degrees": 118.7}
{"angle": "C5-C6-N7", "value_degrees": 122.6}
{"angle": "C6-N7-C8", "value_degrees": 116.6}
{"angle": "N7-C8-N9", "value_degrees": 113.6}
{"angle": "N7-C8-C3", "value_degrees": 127.4}
{"angle": "N9-C8-C3", "value_degrees": 119.1}
{"angle": "C8-N9-O10", "value_degrees": 117.5}
{"angle": "C8-N9-O11", "value_degrees": 116.5}
{"angle": "O10-N9-O11", "value_degrees": 125.9}

## CCc1ncccc1Cc1ccccc1

{"bond": "C1-C2", "length_angstrom": 1.528}
{"bond": "C2-C3", "length_angstrom": 1.504}
{"bond": "C3:N4", "length_angstrom": 1.339}
{"bond": "N4:C5", "length_angstrom": 1.334}
{"bond": "C5:C6", "length_angstrom": 1.387}
{"bond": "C6:C7", "length_angstrom": 1.388}
{"bond": "C7:C8", "length_angstrom": 1.391}
{"bond": "C8-C9", "length_angstrom": 1.508}
{"bond": "C9-C10", "length_angstrom": 1.512}
{"bond": "C10:C11", "length_angstrom": 1.392}
{"bond": "C11:C12", "length_angstrom": 1.392}
{"bond": "C12:C13", "length_angstrom": 1.389}
{"bond": "C13:C14", "length_angstrom": 1.392}
{"bond": "C14:C15", "length_angstrom": 1.389}
{"bond": "C8:C3", "length_angstrom": 1.405}
{"bond": "C15:C10", "length_angstrom": 1.395}
{"bond": "C1-H16", "length_angstrom": 1.090}
{"bond": "C1-H17", "length_angstrom": 1.089}
{"bond": "C1-H18", "length_angstrom": 1.089}
{"bond": "C2-H19", "length_angstrom": 1.090}
{"bond": "C2-H20", "length_angstrom": 1.089}
{"bond": "C5-H21", "length_angstrom": 1.083}
{"bond": "C6-H22", "length_angstrom": 1.080}
{"bond": "C7-H23", "length_angstrom": 1.083}
{"bond": "C9-H24", "length_angstrom": 1.092}
{"bond": "C9-H25", "length_angstrom": 1.091}
{"bond": "C11-H26", "length_angstrom": 1.083}
{"bond": "C12-H27", "length_angstrom": 1.081}
{"bond": "C13-H28", "length_angstrom": 1.081}
{"bond": "C14-H29", "length_angstrom": 1.081}
{"bond": "C15-H30", "length_angstrom": 1.083}

{"angle": "C1-C2-C3", "value_degrees": 111.5}
{"angle": "C2-C3-N4", "value_degrees": 114.7}
{"angle": "C2-C3-C8", "value_degrees": 122.9}
{"angle": "N4-C3-C8", "value_degrees": 122.4}
{"angle": "C3-N4-C5", "value_degrees": 118.7}
{"angle": "N4-C5-C6", "value_degrees": 123.3}
{"angle": "C5-C6-C7", "value_degrees": 117.9}
{"angle": "C6-C7-C8", "value_degrees": 120.0}
{"angle": "C7-C8-C9", "value_degrees": 120.1}
{"angle": "C7-C8-C3", "value_degrees": 117.7}
{"angle": "C9-C8-C3", "value_degrees": 122.2}
{"angle": "C8-C9-C10", "value_degrees": 113.3}
{"angle": "C9-C10-C11", "value_degrees": 120.8}
{"angle": "C9-C10-C15", "value_degrees": 120.5}